**Computed conformers (gas phase, atoms numbered as in the SMILES, hydrogens last, ±0.4 kJ/mol)**

C=CCC(=O)C(=O)CC(N)=O:

| conformer | shape | ΔE (kJ/mol) |
| --- | --- | --- |
| 1 | C1-C2-C3-C4 -127°; C2-C3-C4-O5 -7°; C3-C4-C6-O7 -32°; C4-C6-C8-C9 -63°; C6-C8-C9-N10 174° | 0.0 |
| 2 | C1-C2-C3-C4 126°; C2-C3-C4-O5 6°; C3-C4-C6-O7 29°; C4-C6-C8-C9 59°; C6-C8-C9-N10 -166° | 0.0 |
| 3 | C1-C2-C3-C4 125°; C2-C3-C4-O5 -2°; C3-C4-C6-O7 -34°; C4-C6-C8-C9 -64°; C6-C8-C9-N10 177° | 0.6 |
| 4 | C1-C2-C3-C4 -126°; C2-C3-C4-O5 -1°; C3-C4-C6-O7 29°; C4-C6-C8-C9 59°; C6-C8-C9-N10 -165° | 0.7 |
| 5 | C1-C2-C3-C4 -124°; C2-C3-C4-O5 -4°; C3-C4-C6-O7 4°; C4-C6-C8-C9 -85°; C6-C8-C9-N10 75°; hydrogen bond N10-H···O5 2.12 Å | 1.3 |

C=CCC(=O)C(=O)CC1CCC1:

| conformer | shape | ΔE (kJ/mol) |
| --- | --- | --- |
| 1 | C1-C2-C3-C4 103°; C2-C3-C4-O5 97°; C3-C4-C6-O7 -19°; C4-C6-C8-C9 -86°; C6-C8-C9-C10 174° | 0.0 |
| 2 | C1-C2-C3-C4 -108°; C2-C3-C4-O5 111°; C3-C4-C6-O7 -8°; C4-C6-C8-C9 -179°; C6-C8-C9-C10 174° | 0.2 |
| 3 | C1-C2-C3-C4 -107°; C2-C3-C4-O5 111°; C3-C4-C6-O7 -8°; C4-C6-C8-C9 174°; C6-C8-C9-C10 -71° | 0.2 |
| 4 | C1-C2-C3-C4 128°; C2-C3-C4-O5 8°; C3-C4-C6-O7 -2°; C4-C6-C8-C9 177°; C6-C8-C9-C10 -71° | 0.3 |
| 5 | C1-C2-C3-C4 126°; C2-C3-C4-O5 6°; C3-C4-C6-O7 -4°; C4-C6-C8-C9 -176°; C6-C8-C9-C10 69° | 0.3 |

C=CCC(=O)C(=O)CC=O:

| conformer | shape | ΔE (kJ/mol) |
| --- | --- | --- |
| 1 | C1-C2-C3-C4 128°; C2-C3-C4-O5 5°; C3-C4-C6-O7 23°; C4-C6-C8-C9 67°; C6-C8-C9-O10 3° | 0.0 |
| 2 | C1-C2-C3-C4 -126°; C2-C3-C4-O5 -2°; C3-C4-C6-O7 24°; C4-C6-C8-C9 67°; C6-C8-C9-O10 3° | 0.6 |
| 3 | C1-C2-C3-C4 115°; C2-C3-C4-O5 107°; C3-C4-C6-O7 -24°; C4-C6-C8-C9 -64°; C6-C8-C9-O10 -5° | 1.8 |
| 4 | C1-C2-C3-C4 -125°; C2-C3-C4-O5 -3°; C3-C4-C6-O7 -4°; C4-C6-C8-C9 175°; C6-C8-C9-O10 126° | 6.1 |

C=CCC(=O)C(=O)CCF:

| conformer | shape | ΔE (kJ/mol) |
| --- | --- | --- |
| 1 | C1-C2-C3-C4 105°; C2-C3-C4-O5 94°; C3-C4-C6-O7 -15°; C4-C6-C8-C9 178°; C6-C8-C9-F10 -180° | 0.0 |
| 2 | C1-C2-C3-C4 107°; C2-C3-C4-O5 -114°; C3-C4-C6-O7 12°; C4-C6-C8-C9 165°; C6-C8-C9-F10 -70° | 0.1 |
| 3 | C1-C2-C3-C4 -127°; C2-C3-C4-O5 -5°; C3-C4-C6-O7 2°; C4-C6-C8-C9 179°; C6-C8-C9-F10 -178° | 0.2 |
| 4 | C1-C2-C3-C4 -127°; C2-C3-C4-O5 -7°; C3-C4-C6-O7 6°; C4-C6-C8-C9 162°; C6-C8-C9-F10 -71° | 0.3 |
| 5 | C1-C2-C3-C4 -107°; C2-C3-C4-O5 111°; C3-C4-C6-O7 -8°; C4-C6-C8-C9 177°; C6-C8-C9-F10 179° | 0.3 |